# Bond lengths and angles, computed (isolated molecules, atoms numbered as in the SMILES, hydrogens last)

## Cc1ccc(C[C@H]([SiH3])N=O)cc1

| bond | length (Å) |
| --- | --- |
| C1-C2 | 1.502 |
| C2:C3 | 1.395 |
| C3:C4 | 1.388 |
| C4:C5 | 1.395 |
| C5-C6 | 1.504 |
| C6-C7 | 1.527 |
| C7-Si8 | 1.905 |
| C7-N9 | 1.472 |
| N9=O10 | 1.212 |
| C5:C11 | 1.392 |
| C11:C12 | 1.391 |
| C12:C2 | 1.393 |

| angle | value (degrees) |
| --- | --- |
| C1-C2-C3 | 120.9 |
| C1-C2-C12 | 121.1 |
| C3-C2-C12 | 118.0 |
| C2-C3-C4 | 121.0 |
| C3-C4-C5 | 120.9 |
| C4-C5-C6 | 120.5 |
| C4-C5-C11 | 118.1 |
| C6-C5-C11 | 121.3 |
| C5-C6-C7 | 111.4 |
| C6-C7-Si8 | 114.2 |
| C6-C7-N9 | 115.0 |
| Si8-C7-N9 | 105.5 |
| C7-N9-O10 | 114.3 |
| C5-C11-C12 | 120.9 |

## N#C[C@H](CC(N)=O)N=O

| bond | length (Å) |
| --- | --- |
| N1#C2 | 1.156 |
| C2-C3 | 1.459 |
| C3-C4 | 1.514 |
| C4-C5 | 1.519 |
| C5-N6 | 1.354 |
| C5=O7 | 1.215 |
| C3-N8 | 1.531 |
| N8=O9 | 1.197 |

| angle | value (degrees) |
| --- | --- |
| N1-C2-C3 | 178.0 |
| C2-C3-C4 | 113.0 |
| C2-C3-N8 | 106.6 |
| C4-C3-N8 | 113.7 |
| C3-C4-C5 | 109.9 |
| C4-C5-N6 | 115.2 |
| C4-C5-O7 | 121.5 |
| N6-C5-O7 | 123.1 |
| C3-N8-O9 | 112.6 |

## N#C[C@H](CCl)N=O

| bond | length (Å) |
| --- | --- |
| N1#C2 | 1.156 |
| C2-C3 | 1.460 |
| C3-C4 | 1.520 |
| C4-Cl5 | 1.774 |
| C3-N6 | 1.528 |
| N6=O7 | 1.196 |

| angle | value (degrees) |
| --- | --- |
| N1-C2-C3 | 179.1 |
| C2-C3-C4 | 110.2 |
| C2-C3-N6 | 107.0 |
| C4-C3-N6 | 107.4 |
| C3-C4-Cl5 | 109.8 |
| C3-N6-O7 | 112.3 |

## N#CC[C@H](C#N)N=O

| bond | length (Å) |
| --- | --- |
| N1#C2 | 1.155 |
| C2-C3 | 1.461 |
| C3-C4 | 1.525 |
| C4-C5 | 1.460 |
| C5#N6 | 1.156 |
| C4-N7 | 1.542 |
| N7=O8 | 1.194 |

| angle | value (degrees) |
| --- | --- |
| N1-C2-C3 | 178.0 |
| C2-C3-C4 | 111.3 |
| C3-C4-C5 | 111.7 |
| C3-C4-N7 | 113.9 |
| C5-C4-N7 | 106.1 |
| C4-C5-N6 | 178.1 |
| C4-N7-O8 | 112.7 |

## N#CC[C@H](C=O)N=O

| bond | length (Å) |
| --- | --- |
| N1#C2 | 1.156 |
| C2-C3 | 1.462 |
| C3-C4 | 1.516 |
| C4-C5 | 1.522 |
| C5=O6 | 1.201 |
| C4-N7 | 1.506 |
| N7=O8 | 1.203 |

| angle | value (degrees) |
| --- | --- |
| N1-C2-C3 | 178.3 |
| C2-C3-C4 | 111.2 |
| C3-C4-C5 | 112.0 |
| C3-C4-N7 | 109.8 |
| C5-C4-N7 | 106.7 |
| C4-C5-O6 | 122.8 |
| C4-N7-O8 | 112.2 |

## N#CC[C@H](CC(=O)O)N=O

| bond | length (Å) |
| --- | --- |
| N1#C2 | 1.156 |
| C2-C3 | 1.460 |
| C3-C4 | 1.525 |
| C4-C5 | 1.520 |
| C5-C6 | 1.504 |
| C6=O7 | 1.204 |
| C6-O8 | 1.342 |
| C4-N9 | 1.503 |
| N9=O10 | 1.201 |

| angle | value (degrees) |
| --- | --- |
| N1-C2-C3 | 177.6 |
| C2-C3-C4 | 110.3 |
| C3-C4-C5 | 115.8 |
| C3-C4-N9 | 112.7 |
| C5-C4-N9 | 107.5 |
| C4-C5-C6 | 113.2 |
| C5-C6-O7 | 125.4 |
| C5-C6-O8 | 111.3 |
| O7-C6-O8 | 123.3 |
| C4-N9-O10 | 114.3 |